Calculated conformers (gas phase, atoms numbered as in the SMILES, hydrogens last, machine-learned potential, ±0.4 kJ/mol)

C[Si](C)(C)[C@@H]1CCN[C@H](Cl)[C@H]1C(N)=O

{"conformer": "1", "shape": "C1-Si2-C5-C6 163°; C9-C11-C12-N13 28°; C11-C12-N13-H32 174°; Si2 on C5 axial; Cl10 on C9 axial; C12 on C11 axial; hydrogen bond N13-H···N8 2.15 Å", "energy_above_the_lowest_kj_per_mol": 0.0}
{"conformer": "2", "shape": "C1-Si2-C5-C6 -47°; C9-C11-C12-N13 -112°; C11-C12-N13-H32 23°; Si2 on C5 equatorial; Cl10 on C9 equatorial; C12 on C11 equatorial", "energy_above_the_lowest_kj_per_mol": 10.2}
{"conformer": "3", "shape": "C1-Si2-C5-C6 66°; C9-C11-C12-N13 54°; C11-C12-N13-H32 -8°", "energy_above_the_lowest_kj_per_mol": 11.6}
{"conformer": "4", "shape": "C1-Si2-C5-C6 -69°; C9-C11-C12-N13 -81°; C11-C12-N13-H32 1°", "energy_above_the_lowest_kj_per_mol": 14.9}

C=C/C=C(/C(=O)N(C)C)c1cccs1

{"conformer": "1", "shape": "C1-C2-C3-C4 -174°; C3-C4-C5-O6 121°; C4-C5-N7-C8 175°; C3-C4-C10-C11 42°", "energy_above_the_lowest_kj_per_mol": 0.0}
{"conformer": "2", "shape": "C1-C2-C3-C4 175°; C3-C4-C5-O6 -51°; C4-C5-N7-C8 -14°; C3-C4-C10-C11 147°", "energy_above_the_lowest_kj_per_mol": 0.8}
{"conformer": "3", "shape": "C1-C2-C3-C4 -174°; C3-C4-C5-O6 42°; C4-C5-N7-C8 -173°; C3-C4-C10-C11 42°", "energy_above_the_lowest_kj_per_mol": 0.9}
{"conformer": "4", "shape": "C1-C2-C3-C4 -175°; C3-C4-C5-O6 105°; C4-C5-N7-C8 -14°; C3-C4-C10-C11 -150°", "energy_above_the_lowest_kj_per_mol": 1.8}
{"conformer": "5", "shape": "C1-C2-C3-C4 44°; C3-C4-C5-O6 58°; C4-C5-N7-C8 7°; C3-C4-C10-C11 -146°", "energy_above_the_lowest_kj_per_mol": 19.2}